**Isomers of C4H6NOP (calculated, isolated molecules, 298.15 K, ±0.3 kcal/mol)**

isomer: ΔH relative to the lowest isomer listed (kcal/mol)
- N#CC[P@@H][C@H]1CO1: 28.8
- C#CC[P@@H]C(N)=O: 21.9
- N#CC[P@@H]CC=O: 2.4
- CC(=O)[P@@H]CC#N: 0.0